Molecules heated until they break, 1.5 ps at each temperature, calculated:

| SMILES | first breaks at (K) | bonds broken | pieces |
| --- | --- | --- | --- |
| CC(C)(C)NNP1(C(=O)Oc2ccccc2)=NP(Cl)(C2CC2)=NP(NNPO)(C(=O)NC(=O)O)=N1 | 3200 | C–O, C–P, N=P, N–N and P–H | C9H19ClN7O3P3, C6H5O, PH2NO, CO (carbon monoxide) and H |
| COC12CC([SiH](C34CC(OC)(C3)C4)C34CC(OC)(C3)C4)(C1)C2 | 4000 | 8 C–C, C–H, C–O, 2 C–Si and Si–H | C6H9OSi, C3H5O, C3H5, C3H4, C2H2O and CH3 |
| CC(C)(C1CCCCC1)[SiH](C(C)(C)C1CCCCC1)C(C)(C)C1CCCCC1 | 2500 | C–H and C–Si | C18H35Si, C9H16 and H |
| O=C(OSSOO)N1BNBNB1C=C[N+](=O)[O-] | 1800 | O–O | C3H6B3N4O5S2 and HO |
| C=CSSSSOP1(C(=O)NC(=O)S)=N[PH](N=NNNC(C)(C)C2CC2)=N[PH](c2ccc(OOC)cc2)=N1 | 1800 | O–O | C16H24N8O4P3S5 and CH3O |
| O=C(C[PH]1=NP(CC(=O)Oc2ccccc2)(CC(=O)Oc2ccccc2)=N[PH2]=N1)Oc1ccccc1 | 3200 | C–C and C–O | C17H19N3O4P3, C6H5O and CO |
| O=C(O)C(F)(F)C(=O)C1COC(C23CC4CC(CC(C4)C2)C3)COCCO1 | 4000 | 6 C–C, 2 C–H, 3 C–O and O–H | C10H14, C5H4F2O3, CH3, 2 CH2O, CO and H |
| CC(=O)[SiH2]N=NCCl | 2500 | C–N and N–Si | C2H5OSi, CH2Cl and N2 |
| O=CN=NC12CC(C3CC3)(C1)C2 | 2500 | 2 C–C, C–H and 2 C–N | C8H11, CO (carbon monoxide), N2 (nitrogen) and H |
| O=C(OSNO)SS[SiH](SSC(=O)OSNO)SSC(=O)OSNO | 1800 | N–H and N–O | C3H5N3O8S9Si and H2O |
| OOOc1cc(OOO)c2c(OOO)c(OOO)cc(OOO)c2c1OOO | 1000 | 5 O–O | C10H3O8 and 5 HO2 |
| N#CNN/N=N/C(=O)c1ccc2ccc3cc(C(=O)Cl)c(C45CC(Br)(C4)C5)c4ccc1c2c34 | 2500 | C–C, C–N and N–N | C22H13BrClO, CH2N3, N2 (nitrogen) and CO |
| BrC12C3C4C1(Br)C1(Br)C2C3(Br)C41Br | none up to 4000 | none | C8H3Br5 |
| C1CC1SSSC1CC12CC2SSSC1CC1 | 3200 | 4 C–C and 2 S–S | C5H6S2 and 2 C3H5S2 |
| O=C(O)NC(=O)C12CC3(C(=O)NC(=O)O)CC(C(=O)NC(=O)O)(C1)CC(C(=O)NC(=O)O)(C2)C3 | 3200 | 4 C–C, C–N and O–H | C14H16N2O6, C2H2NO3, CH2NO2 and CO |
| CC(C)(C)N1BNBNB1C(=O)NC(F)(F)c1ccc(NO)cc1 | 3200 | B–C and C–N | C11H20B3F2N5O and CO |
| O=C(NS)C12CC(C(F)(F)C34CC(C(F)(F)F)(C3)C4)(C1)C2 | 3200 | 3 C–C | C7H8F2NOS and C6H6F3 |
| C=C[Si](C(C)(C)C)(C12CC([SiH3])(C1)C2)[Si](C=CC(F)(F)F)(CC(F)(F)c1ccccc1)C12CC([SiH2]C(F)(F)F)(C1)C2 | 2500 | C–C, C–H and C–Si | C27H35F5Si3, CH2F3Si and H |
| CC(C)(C#CNc1c(CC(=O)Oc2ccccc2)cc2ccc3cccc4ccc1c2c34)C(=O)O | 2500 | C–C and C–H | C29H21NO2, CHO2 and H |
| CO/C=C/NNC(F)(F)C1COCCOC(C=O)CO1 | 3200 | 2 C–C, C–O and N–N | C6H9O3, C3H6NO, CHF2N and CH2O |